Electron affinities of radicals (calculated, isolated molecules, 298.15 K, ±2 kJ/mol)

radical: anion | electron affinity (kJ/mol)
- C=CC1CCCC1C[NH]: C=CC1CCCC1C[NH-] | 82.3
- C#CC1CCCC1C[NH]: C#CC1CCCC1C[NH-] | 97.9
- C=CC1CCC[C]1C#N: C=CC1CCC[C-]1C#N | 127.2
- C#CC1CCCC1C[O]: C#CC1CCCC1C[O-] | 205.0
- CC1CCC([S])CC1F: CC1CCC([S-])CC1F | 221.2
- [S]C1CCCC(Cl)C1: [S-]C1CCCC(Cl)C1 | 232.6
- [S]C1CCCC(Br)C1: [S-]C1CCCC(Br)C1 | 235.2
- [C]#CC1CCCC1C: [C-]#CC1CCCC1C | 282.8
- [C]#CC1CCCC1CN: [C-]#CC1CCCC1CN | 297.2
- [C]#CC1CCCC1C#C: [C-]#CC1CCCC1C#C | 301.7
- [C]#CC1CCCC1CO: [C-]#CC1CCCC1CO | 319.1